Tautomers (calculated, gas phase, 298.15 K, machine-learned potential, ±3 kJ/mol)

tautomer A	tautomer B	ΔH (A to B) (kJ/mol)	ΔG (A to B) (kJ/mol)
[N-]=[N+]=CC1CCCC(=CO)C1	[N-]=[N+]=CC1CCCC(C=O)C1	-32	-31
[N-]=[N+]=CC1CCCC(=[N+]([O-])O)C1	[N-]=[N+]=CC1CCCC([N+](=O)[O-])C1	-49	-48
[N-]=[N+]=NC(O)=C1CCCC(Cc2ccccc2)C1	[N-]=[N+]=NC(=O)C1CCCC(Cc2ccccc2)C1	-83	-82
[N-]=[N+]=NC(O)=C1CCCC(=[N+]([O-])O)C1	[N-]=[N+]=NC(=O)C1CCCC([N+](=O)[O-])C1	-123	-125
[N-]=[N+]=NC(=O)C1CCCC(=[N+]([O-])O)C1	[N-]=[N+]=NC(=O)C1CCCC([N+](=O)[O-])C1	-50	-47
[N-]=[N+]=NC(O)=C1CCCC([N+](=O)[O-])C1	[N-]=[N+]=NC(=O)C1CCCC([N+](=O)[O-])C1	-82	-79
[N-]=[N+]=NC(O)=C1CCCCC1	[N-]=[N+]=NC(=O)C1CCCCC1	-84	-83
C#CC1CC(C#N)CCC1N=C(C)O	C#CC1CC(C#N)CCC1NC(C)=O	-54	-56
C#CC1CC(C#N)CCC1NC(=C)O	C#CC1CC(C#N)CCC1NC(C)=O	-108	-112
C#CC1CC(=C(O)O)CCC1C	C#CC1CC(C(=O)O)CCC1C	-106	-105
C#CC1CC(N)CCC1=[N+]([O-])O	C#CC1CC(N)CCC1[N+](=O)[O-]	-55	-55
C#CC1CC(S)CCC1C(=N)O	C#CC1CC(S)CCC1C(N)=O	-51	-52
C#CC1CC(S)CCC1=C(N)O	C#CC1CC(S)CCC1C(N)=O	-101	-102
C#CC1CCC(C#C)C(=CO)C1	C#CC1CCC(C#C)C(C=O)C1	-29	-31
C#CC1CCC(C(=O)O)C(N=C(C)O)C1	C#CC1CCC(C(=O)O)C(NC(C)=O)C1	-49	-49
C#CC1CCC(=C(O)O)C(NC(=C)O)C1	C#CC1CCC(C(=O)O)C(NC(C)=O)C1	-202	-208
C#CC1CCC(=C(O)O)C(N=C(C)O)C1	C#CC1CCC(C(=O)O)C(NC(C)=O)C1	-142	-143
C#CC1CCC(=C(O)O)C(NC(C)=O)C1	C#CC1CCC(C(=O)O)C(NC(C)=O)C1	-112	-115
C#CC1CCC(=C(O)OC)C(SC)C1	C#CC1CCC(C(=O)OC)C(SC)C1	-109	-109